Calculated positions (Å), relaxed molecules. Atoms in no particular order

{"atoms": ["C", "O", "N", "O", "C", "C", "H", "C", "H", "H", "H", "C", "H", "C", "H", "H", "H", "H", "O"],
 "positions": [[1.22, 0.53, -0.61], [-0.29, 1.27, 2.57], [0.65, 1.29, 1.53], [1.64, 1.14, -2.85], [0.25, 0.62, 0.52], [-0.88, -1.5, 1.02], [0.12, 1.83, 3.23], [-1.05, -0.12, 0.44], [1.26, 1.59, -3.61], [-0.64, -1.55, 2.07], [-1.23, -2.59, -0.75], [-0.99, -2.62, 0.31], [1.41, -0.51, -0.86], [0.72, 1.22, -1.86], [2.17, 0.98, -0.33], [-1.37, -0.18, -0.6], [-1.81, 0.43, 1.0], [-0.85, -3.59, 0.76], [-0.34, 1.77, -2.0]]}

SMILES: C=CC/C(CC(=O)O)=N\O

{"atoms": ["H", "H", "C", "H", "H", "O", "P", "N", "C", "C", "H", "C", "C", "H", "C", "H", "H", "H", "C", "H", "N", "H", "C", "C", "C", "H", "H", "C"],
 "positions": [[1.34, -3.47, 3.01], [0.84, -5.17, 2.76], [-0.92, 1.53, -1.59], [2.07, 1.97, -0.08], [-1.07, -2.57, 3.26], [1.48, -0.35, 0.45], [-0.33, -3.74, 1.22], [-0.17, 4.98, -2.67], [-0.54, -1.12, -0.02], [-1.04, 2.76, -2.22], [0.7, 5.47, -2.83], [0.32, -0.07, -0.16], [1.1, -4.23, 2.26], [-1.54, -1.21, -0.38], [1.2, 2.19, -0.68], [-1.91, 2.98, -2.81], [-0.77, 5.0, -3.48], [-2.39, -2.78, 2.08], [1.09, 3.42, -1.3], [-1.86, -4.16, 3.05], [1.41, -1.63, 1.01], [1.97, -4.4, 1.64], [0.2, 1.23, -0.81], [-1.52, -3.26, 2.53], [-0.03, 3.72, -2.09], [-1.7, 0.8, -1.71], [1.87, 4.16, -1.19], [0.21, -2.07, 0.73]]}

SMILES: CP(C)c1cc(-c2ccc(N)cc2)on1

{"atoms": ["H", "C", "F", "H", "C", "C", "C", "Cl", "H", "H", "C", "C", "C", "H", "C", "C", "C", "H", "C", "H", "C", "H", "H", "H"],
 "positions": [[-0.45, -1.82, 2.29], [1.8, -0.44, -2.02], [0.83, 0.98, -3.63], [2.3, -0.85, -0.04], [-0.25, 1.19, 0.76], [0.77, -0.32, -3.09], [-0.78, 0.07, 3.25], [-1.19, 2.46, 4.42], [1.01, -0.97, -3.93], [-0.99, -0.36, 4.22], [1.51, -0.78, -0.77], [-0.91, -0.91, -1.36], [-0.55, 2.02, 1.83], [-1.94, -1.08, -1.07], [-0.48, -0.74, 2.16], [-0.62, -0.57, -2.62], [-0.21, -0.19, 0.91], [-1.41, -0.45, -3.35], [-0.81, 1.44, 3.07], [-0.05, 1.63, -0.21], [0.12, -1.07, -0.28], [2.82, -0.22, -2.32], [-0.58, 3.09, 1.72], [0.09, -2.11, 0.07]]}

SMILES: F[C@@H]1C=C[C@H](c2ccc(Cl)cc2)C=C1

{"atoms": ["H", "C", "H", "C", "H", "N", "H", "H", "H", "H", "C", "C", "C", "C", "C", "H", "H"],
 "positions": [[-0.95, 3.62, -1.28], [-0.01, 0.43, -0.33], [-0.52, 0.36, 0.62], [0.72, -0.6, -0.79], [0.59, -1.28, 1.95], [-2.15, 2.74, 1.58], [-0.84, -1.94, 1.15], [0.45, -3.01, 1.68], [2.01, -2.05, 0.02], [1.21, -0.48, -1.76], [-1.58, 2.74, 0.57], [0.93, -1.9, -0.1], [-0.16, 1.66, -1.08], [0.24, -2.04, 1.25], [-0.88, 2.72, -0.68], [0.34, 1.72, -2.04], [0.61, -2.7, -0.77]]}

SMILES: CC/C=C/C=C\C#N

{"atoms": ["H", "H", "C", "C", "H", "H", "C", "C", "H", "N", "H", "O", "H", "H", "H", "C", "C", "C", "H", "C", "C", "S", "H", "C", "O"],
 "positions": [[1.74, -1.76, -0.32], [-0.96, -0.27, -0.92], [-1.49, -2.17, -0.15], [-0.35, 3.36, -1.51], [-0.26, 3.9, -2.43], [2.87, 1.05, 0.19], [-1.34, -3.13, 0.91], [-1.29, 3.64, -0.56], [-1.85, -4.83, 1.46], [-0.09, -0.53, 0.92], [-2.05, 4.4, -0.58], [-2.03, -4.28, 0.69], [0.07, -1.21, 1.66], [1.01, 0.92, 1.84], [-2.11, -2.41, -0.99], [2.45, -0.94, -0.31], [2.14, 0.25, 0.19], [0.49, 2.27, -1.13], [3.43, -1.13, -0.73], [-0.85, -0.97, -0.1], [0.81, 0.6, 0.82], [-1.16, 2.59, 0.79], [1.29, 1.89, -1.74], [0.17, 1.75, 0.09], [-0.67, -2.99, 1.92]]}

SMILES: C=C[C@H](N/C=C\C(=O)O)c1cccs1

{"atoms": ["C", "B", "H", "O", "C", "C", "H", "H", "H", "C", "O", "H", "H", "H", "H", "H", "H", "H", "C", "H", "C", "H", "H", "C", "H", "O", "C", "H", "H", "C"],
 "positions": [[-0.61, -0.4, 0.01], [4.02, 0.58, -1.59], [-1.58, 1.36, 1.93], [3.26, 0.46, -2.72], [-2.44, -1.84, 0.98], [0.16, -1.48, -0.15], [-2.52, -2.42, 0.06], [-3.42, -1.81, 1.45], [-0.14, -2.45, 0.2], [3.42, 0.86, -0.19], [1.19, 0.96, -0.95], [1.69, 1.18, 1.04], [-1.77, -2.37, 1.66], [-1.12, -0.16, 2.69], [4.06, 0.94, 0.67], [-3.99, 0.22, 0.31], [-0.75, 1.21, -1.39], [-2.83, 0.29, 2.56], [-1.97, -0.42, 0.71], [5.63, 0.26, -2.61], [-3.01, 0.28, -0.17], [-3.08, -0.19, -1.15], [2.33, 0.59, -2.52], [-0.17, 0.94, -0.52], [1.12, -1.4, -0.63], [5.38, 0.43, -1.7], [-1.86, 0.32, 2.05], [-2.78, 1.34, -0.31], [-0.31, 1.72, 0.23], [2.11, 1.01, 0.05]]}

SMILES: C=C(CO/C=C\B(O)O)C(C)(C)C